A distorted molecule: computed positions (Å), relaxed positions (Å), forces (eV/Å, ±0.009) and work on the way back, half of force times distance (eV); atoms in the order of the SMILES, hydrogens last

# CS(=O)(=O)C[C@H](C(=O)O)S(C)(=O)=O

atom x y z x0 y0 z0 Fx Fy Fz work
C1 2.197 2.423 0.231 2.199 2.461 0.271 0.669 4.206 0.168 0.084
S2 0.542 2.361 -0.368 0.551 2.298 -0.331 1.312 -10.181 10.447 0.520
O3 0.458 3.139 -1.403 0.403 3.176 -1.452 -1.289 8.304 -10.358 0.443
O4 -0.400 2.379 0.734 -0.351 2.397 0.785 0.706 0.693 -0.572 0.009
C5 0.489 0.607 -0.934 0.443 0.612 -0.959 -3.781 1.969 -1.944 0.116
C6 -0.395 -0.202 -0.034 -0.417 -0.260 -0.062 0.662 -1.244 0.152 0.027
C7 0.298 -0.555 1.256 0.268 -0.579 1.246 -0.039 -0.576 0.138 0.007
O8 1.477 -0.487 1.472 1.429 -0.381 1.474 -0.076 0.435 -0.122 0.025
O9 -0.566 -1.112 2.123 -0.581 -1.123 2.131 0.367 0.176 0.870 0.000
S10 -0.815 -1.799 -0.858 -0.790 -1.796 -0.958 2.487 -1.720 -2.368 0.147
C11 -2.299 -2.400 -0.156 -2.250 -2.412 -0.185 0.514 -1.151 -1.339 0.039
O12 0.283 -2.785 -0.774 0.287 -2.706 -0.714 -1.815 1.768 1.167 0.101
O13 -1.139 -1.467 -2.215 -1.129 -1.414 -2.296 -0.450 0.759 -0.210 0.026
H14 2.368 1.799 1.059 2.371 1.723 1.048 0.078 -1.029 0.788 0.035
H15 2.985 2.341 -0.567 2.887 2.338 -0.561 -1.124 -0.069 0.657 0.057
H16 2.240 3.554 0.659 2.259 3.473 0.665 0.081 -2.443 -0.993 0.097
H17 1.416 0.206 -1.073 1.450 0.211 -1.058 2.573 -0.956 -0.117 0.040
H18 -0.008 0.692 -1.978 -0.009 0.705 -1.943 0.730 -0.234 1.625 0.027
H19 -1.350 0.248 0.135 -1.373 0.223 0.142 -0.480 0.421 0.221 0.001
H20 -0.042 -1.278 2.937 -0.070 -1.312 2.929 -0.466 -0.046 -0.615 0.010
H21 -2.030 -2.589 0.848 -2.047 -2.619 0.860 -0.484 -0.344 1.217 0.017
H22 -3.061 -1.651 -0.338 -3.047 -1.686 -0.308 -0.163 -0.178 0.201 0.005
H23 -2.443 -3.365 -0.760 -2.484 -3.327 -0.725 -0.014 1.441 0.986 0.045

Sum of the work: 1.876 eV. Energy above the relaxed shape: 1.781 eV